Computed acidities (isolated molecules, 298.15 K, ±2 kJ/mol):

CC(=O)n1ncc(O)n1:

ion formed	atom	deprotonation enthalpy (kJ/mol)
CC(=O)n1ncc([O-])n1	O	1396.7
[CH2-]C(=O)n1ncc(O)n1	C	1494.0

CC(=O)n1nccn1:

ion formed	atom	deprotonation enthalpy (kJ/mol)
[CH2-]C(=O)n1nccn1	C	1492.3

CC(=O)n1ncnn1:

ion formed	atom	deprotonation enthalpy (kJ/mol)
[CH2-]C(=O)n1ncnn1	C	1454.7

CC(=O)n1nnnc1C:

ion formed	atom	deprotonation enthalpy (kJ/mol)
[CH2-]C(=O)n1nnnc1C	C	1446.2

CC(C)(C)C(N)C1CO1:

ion formed	atom	deprotonation enthalpy (kJ/mol)
CC(C)(C)C([NH-])C1CO1	N	1614.2

CC(C)(C)C1CCCN1:

ion formed	atom	deprotonation enthalpy (kJ/mol)
CC(C)(C)C1CCC[N-]1	N	1614.2

CC(C)(C)C1CNCO1:

ion formed	atom	deprotonation enthalpy (kJ/mol)
CC(C)(C)C1C[N-]CO1	N	1594.5